# Bond lengths and angles (computed, isolated molecules, atoms numbered as in the SMILES, hydrogens last)

## O=C[C@@H](/C=C/c1ccc(F)cc1)[C@@H]1CO1

bond: length (Å)
- O1=C2: 1.206
- C2-C3: 1.517
- C3-C4: 1.495
- C4=C5: 1.336
- C5-C6: 1.468
- C6:C7: 1.397
- C7:C8: 1.390
- C8:C9: 1.381
- C9-F10: 1.343
- C9:C11: 1.385
- C11:C12: 1.387
- C3-C13: 1.515
- C13-C14: 1.458
- C14-O15: 1.433
- C12:C6: 1.399
- O15-C13: 1.428
- C2-H16: 1.103
- C3-H17: 1.094
- C4-H18: 1.083
- C5-H19: 1.086
- C7-H20: 1.082
- C8-H21: 1.080
- C11-H22: 1.080
- C12-H23: 1.081
- C13-H24: 1.086
- C14-H25: 1.081
- C14-H26: 1.083

angle: value (degrees)
- O1-C2-C3: 124.2
- C2-C3-C4: 112.5
- C2-C3-C13: 107.8
- C4-C3-C13: 111.3
- C3-C4-C5: 123.2
- C4-C5-C6: 125.8
- C5-C6-C7: 119.3
- C5-C6-C12: 122.4
- C7-C6-C12: 118.4
- C6-C7-C8: 121.4
- C7-C8-C9: 118.3
- C8-C9-F10: 119.0
- C8-C9-C11: 122.2
- F10-C9-C11: 118.8

## O=C[C@@H](/C=C/c1ccc(F)cc1)CO

bond: length (Å)
- O1=C2: 1.209
- C2-C3: 1.515
- C3-C4: 1.502
- C4=C5: 1.338
- C5-C6: 1.467
- C6:C7: 1.400
- C7:C8: 1.386
- C8:C9: 1.385
- C9-F10: 1.342
- C9:C11: 1.381
- C11:C12: 1.390
- C3-C13: 1.527
- C13-O14: 1.413
- C12:C6: 1.397
- C2-H15: 1.104
- C3-H16: 1.096
- C4-H17: 1.083
- C5-H18: 1.086
- C7-H19: 1.081
- C8-H20: 1.080
- C11-H21: 1.080
- C12-H22: 1.082
- C13-H23: 1.088
- C13-H24: 1.093
- O14-H25: 0.962

angle: value (degrees)
- O1-C2-C3: 124.2
- C2-C3-C4: 108.3
- C2-C3-C13: 110.9
- C4-C3-C13: 112.7
- C3-C4-C5: 123.6
- C4-C5-C6: 126.5
- C5-C6-C7: 122.8
- C5-C6-C12: 118.9
- C7-C6-C12: 118.3
- C6-C7-C8: 121.0
- C7-C8-C9: 118.7
- C8-C9-F10: 118.8
- C8-C9-C11: 122.2
- F10-C9-C11: 119.0

## O=C[C@@H](/C=C\c1ccc(F)cc1)OC(F)(F)F

bond: length (Å)
- O1=C2: 1.203
- C2-C3: 1.525
- C3-C4: 1.494
- C4=C5: 1.339
- C5-C6: 1.470
- C6:C7: 1.398
- C7:C8: 1.391
- C8:C9: 1.381
- C9-F10: 1.341
- C9:C11: 1.384
- C11:C12: 1.386
- C3-O13: 1.443
- O13-C14: 1.341
- C14-F15: 1.335
- C14-F16: 1.318
- C14-F17: 1.341
- C12:C6: 1.400
- C2-H18: 1.103
- C3-H19: 1.089
- C4-H20: 1.083
- C5-H21: 1.084
- C7-H22: 1.081
- C8-H23: 1.080
- C11-H24: 1.080
- C12-H25: 1.082

angle: value (degrees)
- O1-C2-C3: 123.0
- C2-C3-C4: 110.5
- C2-C3-O13: 108.5
- C4-C3-O13: 105.9
- C3-C4-C5: 126.1
- C4-C5-C6: 128.2
- C5-C6-C7: 123.2
- C5-C6-C12: 118.2
- C7-C6-C12: 118.6
- C6-C7-C8: 120.7
- C7-C8-C9: 118.8
- C8-C9-F10: 119.0
- C8-C9-C11: 122.3
- F10-C9-C11: 118.7

## O=C[C@@H](/C=C/c1ccc([N+](=O)[O-])cc1)CCl

bond: length (Å)
- O1=C2: 1.206
- C2-C3: 1.519
- C3-C4: 1.500
- C4=C5: 1.337
- C5-C6: 1.467
- C6:C7: 1.398
- C7:C8: 1.387
- C8:C9: 1.385
- C9-N10: 1.467
- N10=O11: 1.222
- N10-O12: 1.222
- C9:C13: 1.388
- C13:C14: 1.385
- C3-C15: 1.518
- C15-Cl16: 1.782
- C14:C6: 1.400
- C2-H17: 1.104
- C3-H18: 1.094
- C4-H19: 1.085
- C5-H20: 1.085
- C7-H21: 1.082
- C8-H22: 1.078
- C13-H23: 1.078
- C14-H24: 1.080
- C15-H25: 1.085
- C15-H26: 1.086

angle: value (degrees)
- O1-C2-C3: 123.9
- C2-C3-C4: 108.1
- C2-C3-C15: 110.0
- C4-C3-C15: 112.9
- C3-C4-C5: 123.7
- C4-C5-C6: 125.9
- C5-C6-C7: 118.7
- C5-C6-C14: 122.6
- C7-C6-C14: 118.7
- C6-C7-C8: 121.2
- C7-C8-C9: 118.3
- C8-C9-N10: 118.9
- C8-C9-C13: 122.2
- N10-C9-C13: 118.9